**Interaction energies, calculated (gas phase, molecules kept rigid in the shapes that they have in contact, zero with the same shapes far apart, machine-learned potential, ±0.1 kcal/mol)**

**NC[C@@H]1CC1=O and acetamide (CC(N)=O), N···H**

distance (Å)  interaction energy (kcal/mol)
1.68          -3.7
1.88          -6.9
2.08          -7.6
2.28          -7.2
2.48          -6.3
2.78          -4.9
3.08          -3.7
3.58          -2.3
4.08          -1.4
5.08          -0.6
6.08          -0.3
8.08          -0.1

**CSC=S and toluene (Cc1ccccc1), S···C**

distance (Å)  interaction energy (kcal/mol)
3.39          -3.6
3.59          -5.5
3.79          -5.9
3.99          -5.7
4.19          -5.1
4.49          -4.1
4.79          -3.2
5.29          -2.1
5.79          -1.3
6.79          -0.6
7.79          -0.3
9.79          -0.1

**Sc1cc[nH]n1 and water (O), N···H**

distance (Å)  interaction energy (kcal/mol)
1.68          -2.4
1.88          -7.4
2.08          -8.5
2.28          -8.0
2.48          -6.8
2.78          -5.1
3.08          -3.6
3.58          -2.1
4.08          -1.3
5.08          -0.6
6.08          -0.3
8.08          -0.1

**dimethyl sulfone (CS(C)(=O)=O) and nitrogen (N#N), S···N**

distance (Å)  interaction energy (kcal/mol)
3.38          -0.7
3.58          -1.4
3.78          -1.6
3.98          -1.5
4.18          -1.3
4.48          -1.0
4.78          -0.7
5.28          -0.4
5.78          -0.3
6.78          -0.1
7.78          -0.1
9.78          0.0

**2-pyridone (O=c1cccc[nH]1) and cyclopentadiene (C1=CCC=C1), H···C**

distance (Å)  interaction energy (kcal/mol)
2.00          -3.9
2.20          -6.4
2.40          -7.0
2.60          -6.7
2.80          -5.9
3.10          -4.7
3.40          -3.5
3.90          -2.2
4.40          -1.4
5.40          -0.6
6.40          -0.3
8.40          -0.1

**dimethyl sulfone (CS(C)(=O)=O) and methylphosphine (CP), S···P**

distance (Å)  interaction energy (kcal/mol)
3.55          -3.0
3.75          -4.8
3.95          -5.2
4.15          -5.0
4.35          -4.4
4.65          -3.5
4.95          -2.7
5.45          -1.7
5.95          -1.1
6.95          -0.5
7.95          -0.3
9.95          -0.1